Conformers, computed (gas phase, atoms numbered as in the SMILES, hydrogens last, ±0.004 eV):

COCC(=S)Br

conformer: shape, relative energy (eV)
1: C1-O2-C3-C4 82°; O2-C3-C4-S5 0°, 0.000
2: C1-O2-C3-C4 -68°; O2-C3-C4-S5 139°, 0.027
3: C1-O2-C3-C4 172°; O2-C3-C4-S5 132°, 0.090

CN(C)CC(C)(C)c1ncns1

1: C1-N2-C4-C5 -131°; N2-C4-C5-C6 -178°; C4-C5-C8-N9 -78°, 0.000
2: C1-N2-C4-C5 -72°; N2-C4-C5-C6 -45°; C4-C5-C8-N9 48°, 0.018
3: C1-N2-C4-C5 -124°; N2-C4-C5-C6 62°; C4-C5-C8-N9 -60°, 0.042
4: C1-N2-C4-C5 -167°; N2-C4-C5-C6 164°; C4-C5-C8-N9 131°, 0.060
5: C1-N2-C4-C5 -99°; N2-C4-C5-C6 180°; C4-C5-C8-N9 147°, 0.085

CP(C)[C@@]1(C(F)(F)F)OCC[C@@H](Sc2cn[nH]c2F)CO1

1: C1-P2-C4-C5 -69°; P2-C4-C5-F6 -67°; C11-C12-S13-C14 -167°; C12-S13-C14-C15 88°, 0.000
2: C1-P2-C4-C5 -68°; P2-C4-C5-F6 173°; C11-C12-S13-C14 -61°; C12-S13-C14-C15 97°, 0.040
3: C1-P2-C4-C5 -41°; P2-C4-C5-F6 -173°; C11-C12-S13-C14 70°; C12-S13-C14-C15 98°, 0.049
4: C1-P2-C4-C5 -141°; P2-C4-C5-F6 75°; C11-C12-S13-C14 66°; C12-S13-C14-C15 93°, 0.059
5: C1-P2-C4-C5 39°; P2-C4-C5-F6 165°; C11-C12-S13-C14 -70°; C12-S13-C14-C15 -88°, 0.108